# Computed geometry and vibrations (isolated molecules, Å, at the energy minimum)

## N#Cc1ccc(C[C@@H](CCl)CC=O)cc1, C12H12ClNO

27
N#Cc1ccc(C[C@@H](CCl)CC=O)cc1 C12H12ClNO
H -2.1554 -1.0613 2.9959
O -0.4392 -2.7613 -2.3497
H 1.9009 -0.1312 -0.5985
H 0.0233 -0.1316 -3.8130
C 0.0189 -0.0623 -1.6412
C 0.2092 -2.1033 -3.1278
C 0.4995 -0.6366 -2.9650
Cl 1.4847 2.2427 -2.0024
H 0.7080 2.1026 3.3645
H 0.6210 -2.5675 -4.0406
C -0.0939 1.4504 -1.6888
C 0.3016 1.2739 2.8035
C -1.3159 -0.5128 2.5940
H -0.7563 1.7700 -2.4885
C -0.7877 0.5647 3.3094
H 1.6967 1.4581 1.1884
H 0.9766 -1.6325 -0.5435
H -0.9971 -0.4298 -1.4649
N -1.8320 1.2432 5.5833
C -1.3648 0.9398 4.5678
H -1.1563 -1.7082 0.8252
C 0.8992 -0.5474 -0.4811
C 0.3360 -0.1666 0.8583
C -0.7533 -0.8696 1.3789
H -0.4508 1.8502 -0.7440
H 1.5728 -0.4792 -3.1040
C 0.8542 0.9058 1.5837

Vibrational wavenumbers, cm⁻¹: 25, 41, 53, 80, 87, 126, 143, 164, 183, 204, 273, 293, 354, 372, 409, 438, 501, 523, 549, 566, 656, 690, 702, 713, 732, 760, 833, 843, 861, 870, 905, 942, 979, 982, 995, 1028, 1042, 1104, 1123, 1136, 1177, 1199, 1219, 1229, 1240, 1241, 1295, 1322, 1328, 1342, 1350, 1383, 1406, 1421, 1445, 1455, 1491, 1496, 1548, 1612, 1660, 1777, 2280, 2940, 3020, 3033, 3057, 3066, 3090, 3110, 3151, 3177, 3182, 3207, 3208
Zero-point energy: 5.792 eV
Entropy at 298.15 K (vibrations below 60 cm^-1 counted as 60): 510.5 J/(mol K)
Rotational constants (GHz): 0.886, 0.275, 0.222

## NC(=O)[C@@H](CBr)CC=O, C5H8BrNO2

17
NC(=O)[C@@H](CBr)CC=O C5H8BrNO2
H 1.8918 0.6040 -0.6036
H -0.8835 -1.8983 0.9680
H -1.5364 1.1743 -1.8107
C -1.2814 0.0736 0.6017
Br 0.6506 1.2672 -2.9630
N -1.5274 -1.1439 1.1380
H 1.1714 1.0183 0.9316
H -0.4138 2.2166 -0.9274
H 2.7580 -0.8996 1.1652
C -0.2053 0.1012 -0.4836
C 1.7551 -1.0053 0.7193
C 1.1762 0.2545 0.1477
H -2.1377 -1.1823 1.9346
H -0.2325 -0.8354 -1.0420
C -0.5306 1.2557 -1.4152
O -1.8683 1.0865 0.9394
O 1.2138 -2.0872 0.6999

Vibrational wavenumbers, cm⁻¹: 42, 78, 96, 151, 180, 206, 218, 276, 300, 458, 473, 568, 621, 669, 702, 714, 789, 821, 882, 945, 1047, 1066, 1110, 1140, 1186, 1222, 1253, 1303, 1328, 1396, 1418, 1423, 1452, 1489, 1633, 1756, 1773, 2957, 3024, 3062, 3079, 3120, 3188, 3566, 3708
Zero-point energy: 3.589 eV
Entropy at 298.15 K (vibrations below 60 cm^-1 counted as 60): 422.7 J/(mol K)
Rotational constants (GHz): 1.663, 0.621, 0.493

## NC(=O)[C@@H](CC=O)CCCl, C6H10ClNO2

20
NC(=O)[C@@H](CC=O)CCCl C6H10ClNO2
O -2.2577 -1.7178 0.6905
H -1.8085 0.5092 -1.3623
C -2.5445 -0.6413 0.2200
H -0.0047 -1.1189 -0.4240
C -0.0881 -0.0597 -0.1772
H 0.7219 1.8080 -0.8447
C 0.7800 0.7551 -1.1275
C 0.3765 0.1569 1.2613
N 0.2236 -0.9056 2.0845
C 2.2418 0.3632 -1.1104
H -1.7382 1.3162 0.1803
O 0.8561 1.2175 1.6258
H -0.3610 -1.6713 1.7963
H 2.8222 0.9870 -1.7825
Cl 2.4741 -1.3247 -1.6702
H 2.6613 0.4243 -0.1111
H 0.3931 0.6517 -2.1426
H -3.6025 -0.3393 0.1401
C -1.5522 0.3546 -0.3084
H 0.4070 -0.7651 3.0620

Vibrational wavenumbers, cm⁻¹: 39, 49, 66, 130, 158, 185, 204, 263, 272, 320, 448, 458, 476, 592, 612, 676, 695, 701, 784, 795, 889, 921, 974, 1024, 1077, 1106, 1117, 1139, 1188, 1218, 1249, 1299, 1309, 1344, 1384, 1403, 1421, 1436, 1453, 1470, 1501, 1634, 1755, 1774, 2949, 3019, 3045, 3057, 3080, 3095, 3105, 3164, 3574, 3712
Zero-point energy: 4.390 eV
Entropy at 298.15 K (vibrations below 60 cm^-1 counted as 60): 439.2 J/(mol K)
Rotational constants (GHz): 1.507, 0.696, 0.626

## NC(=O)C[C@@H](CC=O)c1ccc(F)cc1, C11H12FNO2

27
NC(=O)C[C@@H](CC=O)c1ccc(F)cc1 C11H12FNO2
C 1.0807 1.6166 -0.9433
H 2.5682 -0.6675 -0.8594
H -0.4930 -3.0329 -1.8796
H 0.6092 1.3168 -1.8813
C -0.3540 0.3223 0.6848
C 1.5786 -0.8334 -0.4358
C -1.4973 0.3013 -0.1176
H 0.1899 -3.0145 -0.2932
C 1.0277 0.5053 0.0999
H -3.6458 0.0705 -0.1790
O 0.5133 -0.8842 -2.5850
C -0.5037 0.1231 2.0572
H -1.8762 -0.2416 3.6900
F -4.0724 -0.3158 2.3359
N 0.1604 -2.6447 -1.2234
C 2.4746 2.0711 -1.2666
C -2.7561 0.0865 0.4328
H 1.6846 -1.5259 0.3999
H 0.3715 0.1443 2.6943
C -1.7536 -0.0936 2.6275
H 2.5461 2.8339 -2.0616
O 3.4740 1.6715 -0.7167
C 0.7068 -1.4369 -1.5144
H 0.5372 2.4989 -0.5890
H 1.6970 0.7942 0.9122
C -2.8585 -0.1086 1.7978
H -1.4094 0.4434 -1.1862

Vibrational wavenumbers, cm⁻¹: 27, 44, 53, 64, 94, 143, 157, 193, 208, 244, 262, 282, 384, 407, 424, 427, 465, 524, 539, 545, 613, 640, 661, 704, 733, 786, 796, 834, 841, 856, 866, 921, 956, 963, 982, 985, 1035, 1066, 1095, 1112, 1136, 1180, 1209, 1220, 1234, 1267, 1290, 1310, 1325, 1338, 1353, 1405, 1419, 1428, 1447, 1455, 1494, 1553, 1631, 1641, 1658, 1750, 1775, 2936, 3028, 3054, 3062, 3087, 3118, 3175, 3191, 3214, 3215, 3604, 3744
Zero-point energy: 5.820 eV
Entropy at 298.15 K (vibrations below 60 cm^-1 counted as 60): 504.1 J/(mol K)
Rotational constants (GHz): 0.981, 0.363, 0.310

## NC(=O)C[C@@H](CC=O)c1ccc([N+](=O)[O-])cc1, C11H12N2O4

29
NC(=O)C[C@@H](CC=O)c1ccc([N+](=O)[O-])cc1 C11H12N2O4
H -2.0207 0.9537 0.5864
H 0.9103 2.6507 -1.1862
H -0.4809 -0.9961 -2.4533
H 1.6981 1.1443 -1.5642
C -0.2219 0.9147 -0.5861
H -0.6034 1.4928 1.4769
H -1.9320 3.3093 2.1687
O -1.4349 3.4199 -0.9443
C 1.1093 1.6488 -0.7920
O 0.3535 -5.4467 -1.0227
C 0.3301 -3.3115 -0.1553
H 0.7823 -2.9553 1.9013
C -0.1978 -1.4190 -1.4984
C -1.0951 1.5293 0.5070
N 0.5159 -4.7613 -0.0236
H -2.2358 4.6243 1.0828
C 0.5076 -2.5078 0.9593
O 1.7653 1.5345 1.5349
C 2.0154 1.8326 0.3900
O 0.8214 -5.1964 1.0771
H -0.1538 -3.4517 -2.2320
C -0.0275 -0.5740 -0.3992
H 2.9847 2.3032 0.1448
N -1.9275 3.6827 1.2400
H 0.4819 -0.5010 1.6883
C -0.0204 -2.7913 -1.3900
H -0.7660 1.0498 -1.5220
C -1.4865 2.9585 0.1816
C 0.3280 -1.1371 0.8299

Vibrational wavenumbers, cm⁻¹: 14, 27, 44, 47, 61, 96, 128, 139, 166, 186, 206, 210, 239, 295, 335, 358, 419, 430, 498, 510, 528, 540, 587, 635, 641, 664, 705, 725, 756, 786, 809, 843, 854, 870, 878, 897, 974, 988, 1003, 1009, 1036, 1061, 1092, 1121, 1135, 1151, 1201, 1212, 1223, 1255, 1270, 1326, 1343, 1354, 1371, 1386, 1400, 1428, 1433, 1448, 1455, 1472, 1536, 1583, 1630, 1648, 1654, 1758, 1778, 2927, 3025, 3048, 3062, 3065, 3122, 3182, 3216, 3234, 3235, 3611, 3753
Zero-point energy: 6.096 eV
Entropy at 298.15 K (vibrations below 60 cm^-1 counted as 60): 546.7 J/(mol K)
Rotational constants (GHz): 1.086, 0.208, 0.199

## NC(=O)C[C@@H](CO)CC=O, C6H11NO3

21
NC(=O)C[C@@H](CO)CC=O C6H11NO3
H -0.1978 -0.5419 2.5436
H 1.4598 -2.0342 -0.4013
N -0.7491 1.5567 -2.1393
C 1.2130 -1.4474 0.4881
O 2.0872 -0.3495 0.6295
C 0.0004 0.5643 -1.6015
C -0.7754 -0.5372 -0.9029
O -0.6825 2.1160 0.7952
H -0.7492 -1.3728 -1.6068
H 1.3729 -2.0795 1.3621
C -0.6035 -0.1136 1.6260
H -1.6883 -0.0451 1.7191
H -1.6240 1.7764 -1.6992
H 2.1010 0.0816 -0.2368
H -1.8202 -0.2426 -0.8005
H 0.8474 1.5536 1.9682
C -0.2613 -1.0491 0.4522
O 1.2102 0.5093 -1.7788
H -0.2282 2.3338 -2.5095
C -0.0900 1.2926 1.4600
H -0.8223 -1.9712 0.6325

Vibrational wavenumbers, cm⁻¹: 28, 55, 89, 133, 171, 240, 243, 270, 334, 373, 442, 472, 523, 529, 586, 672, 709, 739, 796, 885, 892, 902, 977, 996, 1028, 1055, 1101, 1140, 1148, 1220, 1235, 1244, 1317, 1334, 1364, 1381, 1406, 1425, 1442, 1459, 1472, 1480, 1507, 1641, 1743, 1756, 3010, 3018, 3027, 3043, 3049, 3084, 3094, 3104, 3584, 3686, 3712
Zero-point energy: 4.796 eV
Entropy at 298.15 K (vibrations below 60 cm^-1 counted as 60): 423.9 J/(mol K)
Rotational constants (GHz): 1.596, 1.285, 1.002